# Calculated conformers (gas phase, atoms numbered as in the SMILES, hydrogens last, from a machine-learned potential, ±0.4 kJ/mol)

## C=CC[C@H](C=C)N/C=C/CO

| conformer | shape | ΔE (kJ/mol) |
| --- | --- | --- |
| 1 | C1-C2-C3-C4 120°; C2-C3-C4-C5 -62°; C3-C4-C5-C6 -119°; C3-C4-N7-C8 -163°; C4-N7-C8-C9 8° | 0.0 |
| 2 | C1-C2-C3-C4 -116°; C2-C3-C4-C5 63°; C3-C4-C5-C6 -141°; C3-C4-N7-C8 -69°; C4-N7-C8-C9 -13° | 1.1 |
| 3 | C1-C2-C3-C4 113°; C2-C3-C4-C5 68°; C3-C4-C5-C6 -116°; C3-C4-N7-C8 -164°; C4-N7-C8-C9 5° | 1.9 |
| 4 | C1-C2-C3-C4 132°; C2-C3-C4-C5 -73°; C3-C4-C5-C6 -5°; C3-C4-N7-C8 -69°; C4-N7-C8-C9 -14° | 2.0 |
| 5 | C1-C2-C3-C4 -113°; C2-C3-C4-C5 65°; C3-C4-C5-C6 114°; C3-C4-N7-C8 -67°; C4-N7-C8-C9 -12° | 3.5 |

## CCOCC(C)(C)[C@H]1CC[C@H](NC)C[C@@]1(/C=N/O)C(F)F

| conformer | shape | ΔE (kJ/mol) |
| --- | --- | --- |
| 1 | C1-C2-O3-C4 179°; C2-O3-C4-C5 179°; O3-C4-C5-C6 56°; C4-C5-C8-C9 -53°; C10-C11-N12-C13 71°; C5 on C8 equatorial; N12 on C11 equatorial; C16 on C15 equatorial; C19 on C15 axial | 0.0 |
| 2 | C1-C2-O3-C4 -79°; C2-O3-C4-C5 180°; O3-C4-C5-C6 178°; C4-C5-C8-C9 70°; C10-C11-N12-C13 70°; C5 on C8 equatorial; N12 on C11 equatorial; C16 on C15 equatorial; C19 on C15 axial | 2.8 |
| 3 | C1-C2-O3-C4 65°; C2-O3-C4-C5 162°; O3-C4-C5-C6 -62°; C4-C5-C8-C9 -173°; C10-C11-N12-C13 171°; C5 on C8 equatorial; N12 on C11 equatorial; C16 on C15 equatorial; C19 on C15 axial | 6.5 |
| 4 | C1-C2-O3-C4 -179°; C2-O3-C4-C5 -176°; O3-C4-C5-C6 -55°; C4-C5-C8-C9 -169°; C10-C11-N12-C13 174°; C5 on C8 equatorial; N12 on C11 equatorial; C16 on C15 equatorial; C19 on C15 axial | 9.4 |
| 5 | C1-C2-O3-C4 -78°; C2-O3-C4-C5 -180°; O3-C4-C5-C6 62°; C4-C5-C8-C9 76°; C10-C11-N12-C13 70°; C5 on C8 equatorial; N12 on C11 equatorial; C16 on C15 equatorial; C19 on C15 axial | 14.0 |

## CCOCC(C)(C)[C@H]1CC[C@H](NC)C[C@@]1(/C=N\O)C(F)F

| conformer | shape | ΔE (kJ/mol) |
| --- | --- | --- |
| 1 | C1-C2-O3-C4 179°; C2-O3-C4-C5 174°; O3-C4-C5-C6 61°; C4-C5-C8-C9 -38°; C10-C11-N12-C13 166°; C5 on C8 equatorial; N12 on C11 equatorial; C16 on C15 equatorial; C19 on C15 axial | 0.0 |
| 2 | C1-C2-O3-C4 179°; C2-O3-C4-C5 177°; O3-C4-C5-C6 57°; C4-C5-C8-C9 -172°; C10-C11-N12-C13 66°; C5 on C8 equatorial; N12 on C11 equatorial; C16 on C15 equatorial; C19 on C15 axial | 8.2 |
| 3 | C1-C2-O3-C4 -178°; C2-O3-C4-C5 -178°; O3-C4-C5-C6 -51°; C4-C5-C8-C9 -175°; C10-C11-N12-C13 62°; C5 on C8 equatorial; N12 on C11 equatorial; C16 on C15 equatorial; C19 on C15 axial | 10.6 |
| 4 | C1-C2-O3-C4 -179°; C2-O3-C4-C5 -179°; O3-C4-C5-C6 -160°; C4-C5-C8-C9 -49°; C10-C11-N12-C13 173°; C5 on C8 equatorial; N12 on C11 equatorial; C16 on C15 equatorial; C19 on C15 axial | 11.8 |
| 5 | C1-C2-O3-C4 178°; C2-O3-C4-C5 -180°; O3-C4-C5-C6 -58°; C4-C5-C8-C9 -173°; C10-C11-N12-C13 171°; C5 on C8 equatorial; N12 on C11 equatorial; C16 on C15 equatorial; C19 on C15 axial | 14.7 |

## CC(=O)/N=C\C=C/[N+](=O)[O-]

| conformer | shape | ΔE (kJ/mol) |
| --- | --- | --- |
| 1 | C1-C2-N4-C5 -113°; N4-C5-C6-C7 173°; C6-C7-N8-O9 174° | 0.0 |
| 2 | C1-C2-N4-C5 -117°; N4-C5-C6-C7 174°; C6-C7-N8-O9 -180° | 0.1 |

## CC(=O)/N=C\C=C\[N+](=O)[O-]

| conformer | shape | ΔE (kJ/mol) |
| --- | --- | --- |
| 1 | C1-C2-N4-C5 116°; N4-C5-C6-C7 -179°; C6-C7-N8-O9 -3° | 0.0 |
| 2 | C1-C2-N4-C5 113°; N4-C5-C6-C7 -179°; C6-C7-N8-O9 -3° | 0.0 |
| 3 | C1-C2-N4-C5 104°; N4-C5-C6-C7 40°; C6-C7-N8-O9 0° | 7.6 |

## O=C(Cc1ccccc1)C(=O)Cc1ccccc1

| conformer | shape | ΔE (kJ/mol) |
| --- | --- | --- |
| 1 | O1-C2-C3-C4 -112°; C2-C3-C4-C5 -106°; O1-C2-C10-O11 -148°; C2-C10-C12-C13 67°; C10-C12-C13-C14 71° | 0.0 |
| 2 | O1-C2-C3-C4 -98°; C2-C3-C4-C5 -86°; O1-C2-C10-O11 -148°; C2-C10-C12-C13 80°; C10-C12-C13-C14 -86° | 1.7 |
| 3 | O1-C2-C3-C4 -93°; C2-C3-C4-C5 -98°; O1-C2-C10-O11 180°; C2-C10-C12-C13 -84°; C10-C12-C13-C14 -80° | 9.7 |